**Computed vibrations (isolated molecules, harmonic)**

**C/C(=C/c1ccc(C#N)cc1)[S@](C)=O, C11H11NOS**

Vibrational wavenumbers, cm⁻¹: 24, 28, 59, 91, 124, 150, 170, 195, 213, 235, 268, 296, 325, 362, 407, 443, 459, 503, 537, 553, 573, 586, 657, 688, 725, 759, 832, 851, 855, 886, 951, 966, 978, 992, 1005, 1040, 1065, 1112, 1126, 1146, 1199, 1222, 1243, 1301, 1323, 1331, 1347, 1416, 1436, 1451, 1468, 1474, 1487, 1544, 1601, 1656, 1690, 2281, 3043, 3045, 3115, 3134, 3140, 3152, 3156, 3186, 3203, 3212, 3217
Zero-point energy: 504.3 kJ/mol
Entropy at 298.15 K (vibrations below 60 cm^-1 counted as 60): 498.2 J/(mol K)
Rotational constants (GHz): 1.495, 0.295, 0.274

**C/C(=C/c1ccc(C#N)cc1)[N+](=O)[O-], C10H8N2O2**

Vibrational wavenumbers, cm⁻¹: 33, 45, 59, 98, 132, 158, 188, 230, 260, 281, 323, 378, 408, 460, 519, 550, 556, 589, 632, 657, 720, 747, 776, 839, 856, 858, 884, 896, 979, 995, 1035, 1042, 1076, 1133, 1168, 1202, 1226, 1248, 1306, 1334, 1351, 1408, 1421, 1442, 1481, 1500, 1548, 1589, 1605, 1660, 1730, 2282, 3049, 3122, 3153, 3167, 3187, 3194, 3213, 3214
Zero-point energy: 425.8 kJ/mol
Entropy at 298.15 K (vibrations below 60 cm^-1 counted as 60): 470.2 J/(mol K)
Rotational constants (GHz): 1.855, 0.348, 0.312

**C/C(=C\c1ccc(C#N)cc1)[N+](=O)[O-], C10H8N2O2**

Vibrational wavenumbers, cm⁻¹: 35, 51, 58, 92, 144, 160, 209, 234, 284, 333, 367, 409, 416, 475, 492, 536, 549, 561, 651, 695, 719, 741, 768, 837, 858, 867, 885, 938, 983, 995, 1004, 1040, 1070, 1123, 1138, 1200, 1223, 1242, 1310, 1339, 1364, 1378, 1430, 1441, 1486, 1491, 1546, 1591, 1602, 1658, 1720, 2282, 3060, 3131, 3160, 3190, 3192, 3200, 3213, 3215
Zero-point energy: 427.0 kJ/mol
Entropy at 298.15 K (vibrations below 60 cm^-1 counted as 60): 466.3 J/(mol K)
Rotational constants (GHz): 2.581, 0.276, 0.256

**C/C(=C\c1ccc(C#N)cc1)c1ccccc1, C16H13N**

Vibrational wavenumbers, cm⁻¹: 33, 37, 54, 82, 108, 145, 167, 202, 235, 262, 301, 334, 409, 411, 417, 448, 476, 497, 549, 556, 561, 615, 627, 656, 707, 725, 750, 772, 786, 841, 853, 856, 859, 899, 934, 979, 988, 990, 992, 1006, 1017, 1039, 1048, 1059, 1093, 1108, 1130, 1174, 1198, 1205, 1222, 1235, 1289, 1310, 1318, 1341, 1357, 1380, 1419, 1438, 1480, 1498, 1501, 1532, 1545, 1600, 1624, 1650, 1656, 1685, 2279, 3035, 3101, 3140, 3154, 3180, 3184, 3185, 3194, 3200, 3200, 3210, 3210, 3216
Zero-point energy: 632.6 kJ/mol
Entropy at 298.15 K (vibrations below 60 cm^-1 counted as 60): 504.3 J/(mol K)
Rotational constants (GHz): 1.957, 0.172, 0.161